**Conformers of C=CC[C@H]1C[C@@H]1/C=C\C#CC, computed (isolated molecules, atoms numbered as in the SMILES, hydrogens last, ±0.4 kJ/mol)**

conformer	shape	ΔE (kJ/mol)
1	C1-C2-C3-C4 7°; C2-C3-C4-C5 -149°; C5-C6-C7-C8 154°	0.0
2	C1-C2-C3-C4 -121°; C2-C3-C4-C5 -150°; C5-C6-C7-C8 149°	1.0
3	C1-C2-C3-C4 3°; C2-C3-C4-C5 -153°; C5-C6-C7-C8 -37°	9.0
4	C1-C2-C3-C4 3°; C2-C3-C4-C5 -153°; C5-C6-C7-C8 -37°	9.1
5	C1-C2-C3-C4 119°; C2-C3-C4-C5 83°; C5-C6-C7-C8 -35°	10.7